Effects of one substituent (computed, isolated molecules, 298.15 K, machine-learned potential, ±1.9 kJ/mol):

Bond dissociation enthalpy

substituent	molecule	product	bond dissociation enthalpy (kJ/mol)
tert-butyl	CC(C)(C)c1ncccc1S	CC(C)(C)c1n[c]ccc1S + [H]	448
silyl	[SiH3]c1ncccc1S	[SiH3]c1n[c]ccc1S + [H]	448
methoxycarbonyl	COC(=O)c1ncccc1S	COC(=O)c1n[c]ccc1S + [H]	450
isopropenyl	C=C(C)c1ncccc1S	C=C(C)c1n[c]ccc1S + [H]	450
phenyl	Sc1cccnc1-c1ccccc1	Sc1cc[c]nc1-c1ccccc1 + [H]	450
methyl	Cc1ncccc1S	Cc1n[c]ccc1S + [H]	450
amino	Nc1ncccc1S	Nc1n[c]ccc1S + [H]	451
4-chlorophenyl	Sc1cccnc1-c1ccc(Cl)cc1	Sc1cc[c]nc1-c1ccc(Cl)cc1 + [H]	451
propynyl	CC#Cc1ncccc1S	CC#Cc1n[c]ccc1S + [H]	451
dimethoxyphosphoryl	COP(=O)(OC)c1ncccc1S	COP(=O)(OC)c1n[c]ccc1S + [H]	452
H	3-mercaptopyridine (Sc1cccnc1)	Sc1cc[c]nc1 + [H]	452
chloromethyl	Sc1cccnc1CCl	Sc1cc[c]nc1CCl + [H]	453
formyl	O=Cc1ncccc1S	O=Cc1n[c]ccc1S + [H]	453
acetoxy	CC(=O)Oc1ncccc1S	CC(=O)Oc1n[c]ccc1S + [H]	455
nitrosooxy	O=NOc1ncccc1S	O=NOc1n[c]ccc1S + [H]	456
chloro	Sc1cccnc1Cl	Sc1cc[c]nc1Cl + [H]	456
hydroxy	Oc1ncccc1S	Oc1n[c]ccc1S + [H]	458
carboxy	O=C(O)c1ncccc1S	O=C(O)c1n[c]ccc1S + [H]	458
nitro	O=[N+]([O-])c1ncccc1S	O=[N+]([O-])c1n[c]ccc1S + [H]	458
phosphono	O=P(O)(O)c1ncccc1S	O=P(O)(O)c1n[c]ccc1S + [H]	459

substituent	molecule	product	bond dissociation enthalpy (kJ/mol)
methylsulfinyl	C=CN(C)CS(C)=O	[CH]=C + C[N]CS(C)=O	393
carboxy	C=CN(C)CC(=O)O	[CH]=C + C[N]CC(=O)O	397
carboxymethyl	C=CN(C)CCC(=O)O	[CH]=C + C[N]CCC(=O)O	397
ethyl	C=CN(C)CCC	[CH]=C + CCC[N]C	399
chloromethyl	C=CN(C)CCCl	[CH]=C + C[N]CCCl	399
methyl	C=CN(C)CC	[CH]=C + CC[N]C	399
cyclopropyl	C=CN(C)CC1CC1	[CH]=C + C[N]CC1CC1	401
4-cyanophenyl	C=CN(C)Cc1ccc(C#N)cc1	[CH]=C + C[N]Cc1ccc(C#N)cc1	401
4-pyridyl	C=CN(C)Cc1ccncc1	[CH]=C + C[N]Cc1ccncc1	401
4-(trifluoromethyl)phenyl	C=CN(C)Cc1ccc(C(F)(F)F)cc1	[CH]=C + C[N]Cc1ccc(C(F)(F)F)cc1	402
vinyl	C=CCN(C)C=C	C=CC[N]C + [CH]=C	402
oxiranyl	C=CN(C)CC1CO1	[CH]=C + C[N]CC1CO1	403
amino	C=CN(C)CN	[CH]=C + C[N]CN	403
hydroxy	C=CN(C)CO	[CH]=C + C[N]CO	403
2-thienyl	C=CN(C)Cc1cccs1	[CH]=C + C[N]Cc1cccs1	403
isopropenyl	C=CN(C)CC(=C)C	[CH]=C + C=C(C)C[N]C	403
4-methoxyphenyl	C=CN(C)Cc1ccc(OC)cc1	[CH]=C + C[N]Cc1ccc(OC)cc1	405
2-furyl	C=CN(C)Cc1ccco1	[CH]=C + C[N]Cc1ccco1	405
cyano	C=CN(C)CC#N	[CH]=C + C[N]CC#N	406
methoxycarbonyl	C=CN(C)CC(=O)OC	[CH]=C + C[N]CC(=O)OC	407

Imine formation with methylamine with CN

substituent	molecule	product	reaction enthalpy (kJ/mol)
cyano	N#CC(=O)C1CC1	CN=C(C#N)C1CC1 + O	-25
ethynyl	C#CC(=O)C1CC1	C#CC(=NC)C1CC1 + O	-16
H	formylcyclopropane (O=CC1CC1)	CN=CC1CC1 + O	-16
carboxymethyl	O=C(O)CC(=O)C1CC1	CN=C(CC(=O)O)C1CC1 + O	-2
trifluoromethyl	O=C(C1CC1)C(F)(F)F	CN=C(C1CC1)C(F)(F)F + O	-2
trimethylsilyl	C[Si](C)(C)C(=O)C1CC1	CN=C(C1CC1)[Si](C)(C)C + O	0
4-pyridyl	O=C(c1ccncc1)C1CC1	CN=C(c1ccncc1)C1CC1 + O	4
chloromethyl	O=C(CCl)C1CC1	CN=C(CCl)C1CC1 + O	5
carbamoyl	NC(=O)C(=O)C1CC1	CN=C(C(N)=O)C1CC1 + O	6
4-cyanophenyl	N#Cc1ccc(C(=O)C2CC2)cc1	CN=C(c1ccc(C#N)cc1)C1CC1 + O	7
dimethylphosphino	CP(C)C(=O)C1CC1	CN=C(C1CC1)P(C)C + O	7
2-hydroxyethyl	O=C(CCO)C1CC1	CN=C(CCO)C1CC1 + O	7
vinyl	C=CC(=O)C1CC1	C=CC(=NC)C1CC1 + O	8
propargyl	C#CCC(=O)C1CC1	C#CCC(=NC)C1CC1 + O	9
4-methylphenyl	Cc1ccc(C(=O)C2CC2)cc1	CN=C(c1ccc(C)cc1)C1CC1 + O	9
2-thienyl	O=C(c1cccs1)C1CC1	CN=C(c1cccs1)C1CC1 + O	12
oxiranyl	O=C(C1CC1)C1CO1	CN=C(C1CC1)C1CO1 + O	13
isopropyl	CC(C)C(=O)C1CC1	CN=C(C(C)C)C1CC1 + O	13
4-aminophenyl	Nc1ccc(C(=O)C2CC2)cc1	CN=C(c1ccc(N)cc1)C1CC1 + O	13
tert-butyl	CC(C)(C)C(=O)C1CC1	CN=C(C1CC1)C(C)(C)C + O	27